Computed tautomers (isolated molecules, 298.15 K, ±0.3 kcal/mol):

tautomer A: tautomer B; ΔH (A to B) (kcal/mol); ΔG (A to B) (kcal/mol)
C=CCC=C(N)S: C=CCCC(N)=S; -14.3; -14.3
C=CCCC(=N)S: C=CCCC(N)=S; -8.8; -8.5
CC(C)=C1NC(Br)=CO1: CC(C)c1nc(Br)co1; -25.1; -24.3